## Reaction thermochemistry, calculated (isolated molecules, 298.15 K, ±0.4 to 0.9 kcal/mol)

| reaction | heat of reaction (kcal/mol) |
| --- | --- |
| CS(=O)CC(Br)B(O)O = CS(=O)C=CB(O)O + hydrogen bromide (Br) | 14.7 |
| CS(=O)CC(Br)B(O)O + chlorine (ClCl) = O=S(CCl)CC(Br)B(O)O + hydrogen chloride (Cl) | -22.7 |
| CS(=O)CC(Br)B(O)O + hydrogen chloride (Cl) = CS(=O)CC(Cl)B(O)O + hydrogen bromide (Br) | 2.4 |
| CS(=O)CC(Br)B(O)O + methane (C) = CCS(C)=O + OB(O)CBr | 4.2 |
| CS(=O)CC(Br)Oc1ccccc1 + nitric acid (O[N+](=O)[O-]) = CS(=O)CC(Br)Oc1ccccc1[N+](=O)[O-] + water (O) | -24.9 |
| CS(=O)CC(Br)Oc1ccccc1 + methane (C) = CC(Br)Oc1ccccc1 + dimethyl sulfoxide (CS(C)=O) | 2.1 |
| CS(=O)CC(Br)Oc1ccccc1 + hydrogen chloride (Cl) = CS(=O)CC(Cl)Oc1ccccc1 + hydrogen bromide (Br) | 1.9 |
| CS(=O)CC(Br)Oc1ccccc1 + chlorine (ClCl) = CS(=O)CC(Br)Oc1cccc(Cl)c1 + hydrogen chloride (Cl) | -28.9 |
| CSC(Br)CC(C)=O + methanol (CO) = COC(C)(O)CC(Br)SC | -8.8 |
| CSC(Br)CC(C)=O + hydrogen chloride (Cl) = CSC(Cl)CC(C)=O + hydrogen bromide (Br) | 2.3 |
| CSC(Br)CC(C)=O = CSC=CC(C)=O + hydrogen bromide (Br) | 13.2 |
| CSC(Br)CC(C)=O + water (O) = CSC(Br)CC(C)(O)O | -6.5 |
| CSCC(Br)C(F)(F)F + ammonia (N) = CSCC(N)C(F)(F)F + hydrogen bromide (Br) | -1.4 |
| CSCC(Br)C(F)(F)F + hydrogen peroxide (OO) = CS(=O)CC(Br)C(F)(F)F + water (O) | -52.5 |
| CSCC(Br)C(F)(F)F + methane (C) = CCSC + FC(F)(F)CBr | 3.5 |
| CSCC(Br)C(F)(F)F + chlorine (ClCl) = CSC(Cl)C(Br)C(F)(F)F + hydrogen chloride (Cl) | -25.1 |
| CSCCBr + hydrogen peroxide (OO) = CS(=O)CCBr + water (O) | -51.2 |
| CSCCBr + chlorine (ClCl) = CSCC(Cl)Br + hydrogen chloride (Cl) | -25.8 |
| CSCCBr + chlorine (ClCl) = ClCSCCBr + hydrogen chloride (Cl) | -27.0 |
| CSCCBr + hydrogen chloride (Cl) = CSCCCl + hydrogen bromide (Br) | 2.3 |
| C[Si](C)(C)C(Br)Cc1ccncc1 + methane (C) = CC(Br)[Si](C)(C)C + Cc1ccncc1 | 2.6 |
| C[Si](C)(C)C(Br)Cc1ccncc1 + nitric acid (O[N+](=O)[O-]) = C[Si](C)(C)C(Br)Cc1ccncc1[N+](=O)[O-] + water (O) | -27.7 |
| C[Si](C)(C)C(Br)Cc1ccncc1 + ammonia (N) = C[Si](C)(C)C(N)Cc1ccncc1 + hydrogen bromide (Br) | 7.4 |
| C[Si](C)(C)C(Br)Cc1ccncc1 + chlorine (ClCl) = C[Si](C)(C)C(Br)Cc1ccncc1Cl + hydrogen chloride (Cl) | -30.0 |